Geometry and vibrations (calculated, gas phase, Å, at the energy minimum)

Cc1ccc([C@](N)(C#N)CN(C)C)cc1, C12H17N3

Vibrational wavenumbers, cm⁻¹: 11, 32, 47, 60, 89, 129, 139, 177, 222, 234, 246, 264, 293, 344, 348, 382, 390, 413, 417, 445, 453, 470, 535, 594, 614, 649, 724, 736, 802, 831, 858, 861, 913, 920, 965, 977, 996, 1009, 1040, 1065, 1069, 1075, 1083, 1126, 1127, 1143, 1194, 1206, 1232, 1243, 1258, 1309, 1314, 1327, 1343, 1359, 1392, 1418, 1438, 1447, 1467, 1491, 1496, 1498, 1502, 1506, 1514, 1520, 1552, 1622, 1638, 1664, 2271, 2954, 2957, 3001, 3040, 3081, 3092, 3095, 3106, 3129, 3129, 3150, 3172, 3173, 3189, 3207, 3484, 3580
Zero-point energy: 7.444 eV
Entropy at 298.15 K (vibrations below 60 cm^-1 counted as 60): 526.2 J/(mol K)
Rotational constants (GHz): 1.193, 0.327, 0.298

32
Cc1ccc([C@](N)(C#N)CN(C)C)cc1 C12H17N3
H -1.5308 0.5007 0.8354
H -1.2479 0.6495 3.3920
H 1.6815 1.6553 1.6984
H -0.6555 -3.6469 -1.5137
N 1.7906 1.0071 0.9259
C -0.1518 -2.6892 -1.5275
H -0.4097 -3.8230 -3.8978
C -0.0660 -1.9465 -0.3541
H 1.4868 -0.6018 -3.6106
C 0.4047 -2.2240 -2.7157
H -1.3852 2.3356 3.8834
H -0.8748 4.0828 2.3586
H 2.6237 0.4548 1.0832
C 1.0476 -0.9857 -2.6984
N 0.5091 -1.3517 3.0637
C 0.5802 -0.7141 -0.3462
H 1.3008 -3.5147 -4.1786
C -0.6143 1.1015 0.8663
H 1.6402 0.7189 -1.5304
H -1.9652 3.4585 1.1092
C 1.1351 -0.2362 -1.5329
C 0.6092 0.1589 0.8994
H -2.5539 1.6578 2.7320
C -0.9461 3.3951 1.5176
H -0.5329 1.6362 -0.0799
N -0.6111 2.0527 1.9668
C 0.3407 -3.0391 -3.9761
H 0.0957 -2.4152 -4.8344
H -0.4963 -2.3396 0.5579
C -1.5002 1.6482 3.0473
C 0.5387 -0.6995 2.1080
H -0.2429 3.7138 0.7511

Cc1ccc([C@](N)(C#N)CS(C)(=O)=O)cc1, C11H14N2O2S

Vibrational wavenumbers, cm⁻¹: 18, 32, 49, 56, 107, 130, 141, 179, 191, 211, 240, 262, 293, 301, 355, 360, 379, 404, 416, 428, 453, 474, 502, 538, 588, 614, 648, 701, 714, 737, 778, 811, 842, 860, 868, 898, 953, 975, 982, 985, 996, 1010, 1040, 1062, 1066, 1131, 1138, 1178, 1208, 1232, 1244, 1246, 1278, 1323, 1345, 1356, 1362, 1374, 1419, 1431, 1439, 1462, 1469, 1497, 1501, 1551, 1623, 1659, 1665, 2273, 3042, 3062, 3072, 3109, 3131, 3138, 3167, 3176, 3177, 3183, 3192, 3206, 3490, 3586
Zero-point energy: 6.496 eV
Entropy at 298.15 K (vibrations below 60 cm^-1 counted as 60): 537.1 J/(mol K)
Rotational constants (GHz): 1.060, 0.253, 0.239

30
Cc1ccc([C@](N)(C#N)CS(C)(=O)=O)cc1 C11H14N2O2S
H -0.3291 -2.5501 3.4063
H 2.1703 -0.3412 -0.0847
H -1.6141 1.2983 -1.2276
H 0.8833 -1.1515 -4.9559
C -0.6701 0.8467 -1.4968
C -0.1875 0.6708 0.9657
N -0.9332 1.9091 1.1172
O -2.8407 -1.4642 2.9961
C 1.4514 -0.0729 -0.8473
N 1.9527 0.6152 2.5140
C 1.2159 -0.1615 -4.6419
H 2.2901 -0.1055 -4.8072
H -0.3485 2.6973 0.8715
C 0.2286 0.4889 -0.4926
H 2.7306 -0.6963 -2.4449
C 1.0213 0.6359 1.8276
C -0.3434 0.6423 -2.8307
C 1.7691 -0.2721 -2.1865
H -0.6527 -1.4625 1.0601
C -1.1102 -0.5106 1.3271
H -1.2387 2.0119 2.0784
H -1.0472 0.9331 -3.5998
C -0.3997 -1.5630 3.8543
H 0.5419 -1.0246 3.8044
O -1.7114 0.6652 3.6031
H 0.7306 0.5700 -5.2851
H -2.0347 -0.3952 0.7617
C 0.8784 0.0782 -3.1981
H -0.7406 -1.6409 4.8845
S -1.6625 -0.6508 3.0270

Cc1ccc(C[C@](N)(C#N)c2ccco2)cc1, C14H14N2O

Vibrational wavenumbers, cm⁻¹: 30, 33, 50, 50, 75, 95, 125, 157, 183, 238, 277, 292, 329, 341, 370, 411, 417, 433, 475, 483, 527, 596, 610, 651, 672, 700, 737, 754, 768, 829, 832, 837, 857, 883, 885, 893, 901, 932, 969, 977, 988, 1008, 1026, 1042, 1057, 1065, 1103, 1132, 1141, 1193, 1206, 1232, 1240, 1247, 1261, 1276, 1310, 1331, 1354, 1371, 1418, 1418, 1446, 1483, 1497, 1502, 1548, 1556, 1622, 1633, 1662, 1666, 2275, 3039, 3062, 3106, 3119, 3129, 3167, 3173, 3183, 3190, 3264, 3281, 3295, 3496, 3584
Zero-point energy: 6.823 eV
Entropy at 298.15 K (vibrations below 60 cm^-1 counted as 60): 530.5 J/(mol K)
Rotational constants (GHz): 1.341, 0.234, 0.220

31
Cc1ccc(C[C@](N)(C#N)c2ccco2)cc1 C14H14N2O
C 1.0233 -0.0580 0.2443
H 1.3851 0.2455 1.2265
C 1.9331 2.1245 -0.5361
H -3.3554 -4.4763 1.1691
H -1.8916 -3.3497 -1.3086
C 2.2520 3.2709 0.1127
C -0.9742 -0.9058 1.5184
C -1.6379 -2.6664 -0.5087
H -1.1569 1.3806 0.2641
H -0.7175 -0.2211 2.3170
C -3.6446 -3.5060 0.7636
C 0.3354 0.9286 -1.9160
C -2.4481 -2.6081 0.6254
H -4.1174 -3.6798 -0.2014
H 0.0942 -1.9207 -1.5235
H -0.6107 2.7947 -0.3487
O 2.9683 1.7024 -1.3080
N 0.0020 0.6815 -2.9960
H 4.1833 4.4323 0.0147
C -2.0990 -1.7154 1.6365
C -0.1673 -0.9646 0.3824
H 1.6180 3.8060 0.7953
C -0.5135 -1.8603 -0.6303
C 3.9696 2.6108 -1.1459
H 1.8358 -0.5608 -0.2796
C 3.5906 3.5893 -0.2911
H -4.3843 -3.0734 1.4347
N -0.3412 1.9755 0.1809
H -2.7111 -1.6525 2.5270
H 4.8671 2.4207 -1.7038
C 0.7128 1.2556 -0.5149

N#C[C@](N)(Br)CC(F)(F)F, C4H4BrF3N2

Vibrational wavenumbers, cm⁻¹: 47, 89, 133, 144, 177, 197, 276, 312, 341, 369, 398, 451, 535, 546, 596, 618, 730, 764, 785, 870, 938, 1041, 1124, 1191, 1284, 1291, 1324, 1378, 1409, 1472, 1670, 2296, 3095, 3158, 3541, 3641
Zero-point energy: 2.370 eV
Entropy at 298.15 K (vibrations below 60 cm^-1 counted as 60): 425.3 J/(mol K)
Rotational constants (GHz): 1.577, 0.548, 0.491

14
N#C[C@](N)(Br)CC(F)(F)F C4H4BrF3N2
C 1.8221 0.3915 0.1302
H -1.4951 0.7376 -0.5467
F -1.6388 -1.4014 0.7821
Br 0.7522 1.6044 -2.1139
C 0.5834 0.2169 -0.6341
H 1.3017 -1.3910 -1.6341
H -0.4785 1.6350 0.5771
F -1.9912 0.3216 2.0186
C -0.6562 0.6554 0.1416
F -0.0621 -0.6392 2.0384
N 0.4911 -1.1006 -1.1085
C -1.0763 -0.2849 1.2537
H -0.3548 -1.2698 -1.6322
N 2.8024 0.5246 0.7278

N#C[C@](N)(Br)CC1CC1, C6H9BrN2

Vibrational wavenumbers, cm⁻¹: 72, 99, 120, 141, 204, 252, 279, 323, 382, 393, 421, 481, 572, 602, 783, 790, 822, 828, 858, 915, 961, 1004, 1030, 1058, 1087, 1147, 1170, 1208, 1227, 1254, 1293, 1309, 1381, 1435, 1472, 1480, 1520, 1657, 2292, 3042, 3108, 3143, 3150, 3176, 3231, 3245, 3532, 3631
Zero-point energy: 3.941 eV
Entropy at 298.15 K (vibrations below 60 cm^-1 counted as 60): 412.5 J/(mol K)
Rotational constants (GHz): 1.559, 0.787, 0.623

18
N#C[C@](N)(Br)CC1CC1 C6H9BrN2
H 1.4479 0.2692 -0.1983
C 0.6245 -0.3951 -0.4733
C 0.3937 -1.3161 0.7248
H -1.0768 1.9522 -2.3748
N -0.0530 -0.6129 1.8593
H -0.2275 -1.2140 2.6511
C -0.8140 1.7554 -0.1762
C 1.6094 -2.0686 1.0438
H 0.9524 -1.0064 -1.3129
H -1.8321 2.0554 0.0203
N 2.5910 -2.6287 1.2883
H -0.0914 2.0744 0.5607
C -0.5802 0.4234 -0.8449
Br -0.9100 -2.7618 0.1241
H -0.8685 -0.0562 1.6471
H 0.6571 1.9794 -1.8215
C -0.3632 1.6974 -1.6075
H -1.4595 -0.1472 -1.1101